## Vibrations (computed, isolated molecules, harmonic)

### C[C@@H]1C[C@@H]2CNCCCC[C@H]2N1, C10H20N2

Harmonic vibrations (cm^-1): 72, 96, 129, 186, 214, 242, 254, 275, 300, 346, 352, 420, 430, 474, 490, 532, 577, 638, 744, 779, 782, 806, 856, 881, 889, 926, 951, 972, 978, 994, 1014, 1054, 1059, 1089, 1116, 1121, 1134, 1157, 1167, 1170, 1196, 1202, 1231, 1246, 1275, 1284, 1296, 1320, 1322, 1343, 1356, 1356, 1374, 1376, 1387, 1393, 1399, 1406, 1420, 1431, 1456, 1483, 1488, 1489, 1494, 1500, 1502, 1504, 1507, 1517, 2929, 2937, 2944, 2994, 3027, 3031, 3033, 3035, 3039, 3048, 3050, 3058, 3064, 3083, 3089, 3101, 3106, 3119, 3534, 3555
Zero-point energy: 187.3 kcal/mol
Entropy at 298.15 K (vibrations below 60 cm^-1 counted as 60): 432.9 J/(mol K)
Rotational constants (GHz): 1.793, 0.619, 0.514

### C[C@@H]1C[C@H]2CNCCCC[C@H]2N1, C10H20N2

Harmonic vibrations (cm^-1): 43, 105, 165, 204, 212, 231, 253, 282, 306, 363, 381, 417, 426, 472, 491, 511, 608, 673, 749, 766, 778, 813, 853, 873, 879, 934, 943, 970, 971, 982, 1011, 1031, 1053, 1078, 1091, 1109, 1120, 1159, 1162, 1167, 1174, 1212, 1229, 1251, 1270, 1276, 1286, 1290, 1318, 1346, 1355, 1366, 1374, 1380, 1383, 1394, 1397, 1405, 1409, 1419, 1451, 1484, 1484, 1488, 1492, 1500, 1502, 1506, 1510, 1522, 2963, 2983, 3009, 3021, 3027, 3031, 3034, 3037, 3049, 3051, 3060, 3061, 3065, 3075, 3086, 3101, 3105, 3109, 3525, 3539
Zero-point energy: 187.3 kcal/mol
Entropy at 298.15 K (vibrations below 60 cm^-1 counted as 60): 430.4 J/(mol K)
Rotational constants (GHz): 1.621, 0.659, 0.542

### C[C@@H]1C[C@@H]2CSO[C@]2(CCC(C)(C)c2nc[nH]n2)CCO1, C15H25N3O2S

Harmonic vibrations (cm^-1): 20, 24, 31, 58, 83, 106, 125, 141, 165, 189, 214, 219, 229, 237, 250, 277, 282, 296, 319, 328, 346, 349, 378, 384, 421, 451, 480, 488, 506, 534, 537, 559, 581, 604, 668, 679, 710, 746, 763, 792, 815, 840, 863, 872, 874, 888, 919, 931, 951, 960, 966, 985, 989, 999, 1013, 1024, 1038, 1056, 1076, 1083, 1096, 1101, 1123, 1139, 1148, 1166, 1174, 1178, 1188, 1206, 1217, 1222, 1236, 1262, 1277, 1287, 1303, 1310, 1326, 1328, 1344, 1348, 1356, 1375, 1386, 1394, 1396, 1404, 1411, 1417, 1422, 1430, 1472, 1476, 1477, 1478, 1487, 1487, 1492, 1494, 1498, 1499, 1506, 1507, 1516, 1529, 1553, 2953, 3015, 3027, 3029, 3030, 3037, 3040, 3043, 3047, 3056, 3061, 3079, 3082, 3097, 3100, 3104, 3110, 3117, 3119, 3122, 3123, 3132, 3135, 3266, 3676
Zero-point energy: 249.8 kcal/mol
Entropy at 298.15 K (vibrations below 60 cm^-1 counted as 60): 609.6 J/(mol K)
Rotational constants (GHz): 0.408, 0.195, 0.150

### C[C@@H]1C[C@H]2CSO[C@@]2(CCC(C)(C)c2nc[nH]n2)CCO1, C15H25N3O2S

Harmonic vibrations (cm^-1): 17, 33, 50, 59, 80, 99, 119, 147, 158, 182, 199, 221, 225, 240, 253, 273, 291, 319, 323, 327, 343, 354, 385, 388, 436, 440, 477, 498, 508, 538, 540, 569, 607, 637, 657, 679, 696, 749, 763, 780, 796, 817, 862, 871, 884, 891, 924, 934, 950, 962, 974, 978, 987, 997, 998, 1012, 1033, 1043, 1074, 1081, 1092, 1101, 1123, 1123, 1133, 1163, 1166, 1180, 1197, 1203, 1212, 1228, 1252, 1257, 1273, 1289, 1296, 1307, 1315, 1322, 1337, 1352, 1368, 1380, 1387, 1397, 1402, 1404, 1409, 1421, 1425, 1426, 1460, 1478, 1483, 1486, 1487, 1492, 1496, 1497, 1498, 1506, 1507, 1516, 1526, 1526, 1559, 2971, 3028, 3031, 3037, 3040, 3040, 3042, 3046, 3048, 3068, 3078, 3084, 3089, 3093, 3098, 3103, 3108, 3117, 3120, 3121, 3130, 3132, 3133, 3266, 3679
Zero-point energy: 250.0 kcal/mol
Entropy at 298.15 K (vibrations below 60 cm^-1 counted as 60): 609.5 J/(mol K)
Rotational constants (GHz): 0.476, 0.185, 0.165